Isomers (calculated, gas phase, 298.15 K)

C12H14N3OP (±0.3 kcal/mol):

| isomer | relative enthalpy (kcal/mol) |
| --- | --- |
| Cc1ccnc(/C=C(\c2ncon2)P(C)C)c1 | 0.0 |
| Cc1ccnc(/C=C(/c2ncon2)P(C)C)c1 | 0.0 |

C8H15NO3S2 (±0.6 kcal/mol):

| isomer | relative enthalpy (kcal/mol) |
| --- | --- |
| C[C@]1(C(N)=O)CC[C@@H](S(C)(=O)=O)CS1 | 0.0 |
| CC(=O)[C@H]1CSCC[C@H](S(N)(=O)=O)C1 | 15.6 |
| O=S(=O)(NC1CCOCC1)[C@H]1CCS1 | 41.8 |

C11H11Cl (±0.5 kcal/mol):

| isomer | relative enthalpy (kcal/mol) |
| --- | --- |
| ClC1=CCC[C@H]1c1ccccc1 | 0.0 |
| C=C(Cl)/C=C/c1ccc(C)cc1 | 8.0 |
| Clc1ccc(/C=C/C2CC2)cc1 | 21.6 |
| Cl/C(=C/c1ccccc1)C1CC1 | 21.6 |
| C=C(c1ccc(Cl)cc1)C1CC1 | 22.1 |
| C=C[C@H]1C[C@@H]1c1ccc(Cl)cc1 | 22.9 |

C12H15NO2 (±0.7 kcal/mol):

| isomer | relative enthalpy (kcal/mol) |
| --- | --- |
| C=CC[C@H](Cc1ccncc1)OC(C)=O | 0.0 |
| CC(=O)O[C@H](Cc1ccncc1)C1CC1 | 5.9 |

C9H15NO (±0.2 kcal/mol):

| isomer | relative enthalpy (kcal/mol) |
| --- | --- |
| NC[C@H](C=O)/C=C/C1CCC1 | 0.0 |
| NC[C@H](C=O)/C=C\C1CCC1 | 1.2 |

C6H12FNO (±0.19 kcal/mol):

| isomer | relative enthalpy (kcal/mol) |
| --- | --- |
| OC[C@H]1CCC[C@H](F)N1 | 0.0 |
| OC[C@H]1CCC[C@@H](F)N1 | 4.1 |

C15H26N2O2 (±0.3 kcal/mol):

| isomer | relative enthalpy (kcal/mol) |
| --- | --- |
| O=C(N[C@H]1CCCC[C@H]2CCC[C@@H]2O1)[C@@H]1CCNC1 | 0.0 |
| O=C(N[C@H]1CCCC[C@@H]2CCC[C@H]2O1)[C@@H]1CCNC1 | 0.5 |
| O=C(N[C@H]1CCCC[C@H]2CCC[C@H]2O1)[C@@H]1CCNC1 | 0.7 |
| O=C(N[C@H]1CCCC[C@@H]2CCC[C@H]2O1)[C@H]1CCNC1 | 1.0 |

C6H9F2N (±0.19 kcal/mol):

| isomer | relative enthalpy (kcal/mol) |
| --- | --- |
| C=C(C)[C@H]1C[N@]1C(F)F | 0.0 |
| C=C(C)[C@H]1C[N@@]1C(F)F | 3.0 |